Bond strengths, calculated (gas phase, 298.15 K, ±0.03 eV)

C#Cc1cccc(C=CCOC(C)=O)c1

bond	radicals formed	bond dissociation enthalpy (eV)
C-C	[C]#C + CC(=O)OCC=Cc1c[c]ccc1	6.056
C-H	[C]#Cc1cccc(C=CCOC(C)=O)c1 + hydrogen atom, [H]	5.672
C-C	C#Cc1c[c]ccc1 + [CH]=CCOC(C)=O	5.085
C-H	C#Cc1[c]ccc(C=CCOC(C)=O)c1 + hydrogen atom, [H]	4.958
C-H	C#Cc1[c]c(C=CCOC(C)=O)ccc1 + hydrogen atom, [H]	4.933
C-H	C#Cc1c[c]cc(C=CCOC(C)=O)c1 + hydrogen atom, [H]	4.897
C-H	C#Cc1cc[c]c(C=CCOC(C)=O)c1 + hydrogen atom, [H]	4.885
C-H	C#Cc1cccc(C=[C]COC(C)=O)c1 + hydrogen atom, [H]	4.776
C-H	C#Cc1cccc([C]=CCOC(C)=O)c1 + hydrogen atom, [H]	4.539
C-O	C#Cc1cccc(C=CC[O])c1 + acetyl radical, C[C]=O	4.349
C-C	[CH]=Cc1cccc(C#C)c1 + [CH2]OC(C)=O	4.348
C-H	C#Cc1cccc(C=CCOC([CH2])=O)c1 + hydrogen atom, [H]	4.273
C-C	C#Cc1cccc(C=CCO[C]=O)c1 + methyl radical, [CH3]	4.086
C-H	C#Cc1cccc(C=C[CH]OC(C)=O)c1 + hydrogen atom, [H]	3.432
C-O	C#Cc1cccc(C=C[CH2])c1 + CC([O])=O	3.009

C(=Cc1ccccc1)Cc1ccccc1

bond	radicals formed	bond dissociation enthalpy (eV)
C-C	[CH]=CCc1ccccc1 + phenyl radical, [c]1ccccc1	5.071
C-H	[c]1ccc(C=CCc2ccccc2)cc1 + hydrogen atom, [H]	4.900
C-H	[c]1ccc(CC=Cc2ccccc2)cc1 + hydrogen atom, [H]	4.892
C-H	[c]1ccccc1CC=Cc1ccccc1 + hydrogen atom, [H]	4.881
C-H	[c]1cccc(CC=Cc2ccccc2)c1 + hydrogen atom, [H]	4.876
C-H	[c]1cccc(C=CCc2ccccc2)c1 + hydrogen atom, [H]	4.874
C-H	[c]1ccccc1C=CCc1ccccc1 + hydrogen atom, [H]	4.847
C-H	[C](=Cc1ccccc1)Cc1ccccc1 + hydrogen atom, [H]	4.673
C-H	[C](=CCc1ccccc1)c1ccccc1 + hydrogen atom, [H]	4.514
C-C	[CH]=Cc1ccccc1 + benzyl radical, [CH2]c1ccccc1	3.860
C-C	[CH2]C=Cc1ccccc1 + phenyl radical, [c]1ccccc1	3.633
C-H	[CH](C=Cc1ccccc1)c1ccccc1 + hydrogen atom, [H]	3.242

CC(=O)c1cccc(C=Cc2ccncc2)c1

bond	radicals formed	bond dissociation enthalpy (eV)
C-C	[CH]=Cc1cccc(C(C)=O)c1 + [c]1ccncc1	5.105
C-C	CC(=O)c1c[c]ccc1 + [CH]=Cc1ccncc1	5.090
C-H	CC(=O)c1c[c]cc(C=Cc2ccncc2)c1 + hydrogen atom, [H]	4.896
C-H	CC(=O)c1cccc(C=Cc2[c]cncc2)c1 + hydrogen atom, [H]	4.872
C-H	CC(=O)c1[c]ccc(C=Cc2ccncc2)c1 + hydrogen atom, [H]	4.869
C-H	CC(=O)c1cc[c]c(C=Cc2ccncc2)c1 + hydrogen atom, [H]	4.864
C-H	CC(=O)c1[c]c(C=Cc2ccncc2)ccc1 + hydrogen atom, [H]	4.824
C-H	CC(=O)c1cccc(C=Cc2c[c]ncc2)c1 + hydrogen atom, [H]	4.656
C-H	CC(=O)c1cccc(C=[C]c2ccncc2)c1 + hydrogen atom, [H]	4.525
C-H	CC(=O)c1cccc([C]=Cc2ccncc2)c1 + hydrogen atom, [H]	4.515
C-C	acetyl radical, C[C]=O + [c]1cccc(C=Cc2ccncc2)c1	4.240
C-H	[CH2]C(=O)c1cccc(C=Cc2ccncc2)c1 + hydrogen atom, [H]	4.188
C-C	methyl radical, [CH3] + O=[C]c1cccc(C=Cc2ccncc2)c1	3.695